# Computed electron affinities of radicals (isolated molecules, 298.15 K, ±0.02 eV)

radical             anion                electron affinity (eV)
[NH]CCC#CCC(F)(F)F  [NH-]CCC#CCC(F)(F)F  1.090